# Isomers (calculated, gas phase, 298.15 K)

## C13H16N8O2S (±1.4 kJ/mol)

{"isomer": "O[C@H](c1cn[nH]n1)[C@H]1CCO[C@H](/N=C/c2nnc3c(n2)CCN3)S1", "enthalpy_above_the_lowest_of_these_kj_per_mol": 0}
{"isomer": "O[C@H](c1cn[nH]n1)[C@H]1CCO[C@@H](/N=C\\c2nnc3c(n2)CCN3)S1", "enthalpy_above_the_lowest_of_these_kj_per_mol": 1}
{"isomer": "O[C@H](c1cn[nH]n1)[C@H]1CCO[C@@H](/N=C/c2nnc3c(n2)CCN3)S1", "enthalpy_above_the_lowest_of_these_kj_per_mol": 4}
{"isomer": "O[C@H](c1cn[nH]n1)[C@H]1CCO[C@H](/N=C\\c2nnc3c(n2)CCN3)S1", "enthalpy_above_the_lowest_of_these_kj_per_mol": 6}

## C11H22N2O2 (±1 kJ/mol)

{"isomer": "CN(C)[C@H]1CC[C@]2([C@@H](N)O)OCC[C@@H]2C1", "enthalpy_above_the_lowest_of_these_kj_per_mol": 0}
{"isomer": "CN(C)[C@H]1CC[C@@]2([C@H](N)O)OCC[C@H]2C1", "enthalpy_above_the_lowest_of_these_kj_per_mol": 3}
{"isomer": "CN(C)[C@H]1CC[C@]2([C@H](N)O)OCC[C@H]2C1", "enthalpy_above_the_lowest_of_these_kj_per_mol": 23}
{"isomer": "CN(C)[C@H]1CC[C@@]2([C@H](N)O)OCC[C@@H]2C1", "enthalpy_above_the_lowest_of_these_kj_per_mol": 28}

## C11H10N4O4 (±3 kJ/mol)

{"isomer": "COC(=O)n1ncnc1Oc1cncc(C(C)=O)c1", "enthalpy_above_the_lowest_of_these_kj_per_mol": 0}
{"isomer": "NCc1nc(/C=N/O)oc1C(=O)Oc1ccccn1", "enthalpy_above_the_lowest_of_these_kj_per_mol": 107}
{"isomer": "CCOc1nc2c([N+](=O)[O-])ncnc2cc1C(C)=O", "enthalpy_above_the_lowest_of_these_kj_per_mol": 199}
{"isomer": "C/C(=C\\c1cocc1[N+](=O)[O-])c1ccc(NO)nn1", "enthalpy_above_the_lowest_of_these_kj_per_mol": 524}